Reaction enthalpies from bond strengths (computed, isolated molecules, 298.15 K, bond dissociation enthalpies in kJ/mol, machine-learned potential, ±1.9 kJ/mol):

NC(=O)CS(=O)(=O)NCCc1ccccc1 + ClCl -> ClCc1ccccc1 + NC(=O)CS(=O)(=O)NCCl; broken C-C in NC(=O)CS(=O)(=O)NCCc1ccccc1 320.1, Cl-Cl in ClCl 242.0; formed C-Cl in ClCc1ccccc1 299.6, C-Cl in NC(=O)CS(=O)(=O)NCCl 339.3; ΔH 562.1 - 638.9 = -76.8 kJ/mol

CC(C#N)CF + ClCl -> CC(Cl)C#N + FCCl; broken C-C in CC(C#N)CF 344.5, Cl-Cl in ClCl 242.0; formed C-Cl in CC(Cl)C#N 298.5, C-Cl in FCCl 355.1; ΔH 586.5 - 653.6 = -67.1 kJ/mol

COC(=O)CCN + F -> NCF + COC(C)=O; broken C-C in COC(=O)CCN 335.6, F-H in F 570.3; formed C-F in NCF 475.2, C-H in COC(C)=O 412.1; ΔH 905.9 - 887.3 = 18.6 kJ/mol

C=CCC(=O)OC[SiH3] + [H][H] -> OC[SiH3] + C=CCC=O; broken O-C in C=CCC(=O)OC[SiH3] 387.0, H-H in [H][H] 435.4; formed O-H in OC[SiH3] 406.2, C-H in C=CCC=O 371.7; ΔH 822.4 - 777.9 = 44.5 kJ/mol